Computed forces (±0.009 eV/Å), one bond to hydrogen stretched or pressed. Atoms in the order of the SMILES, hydrogens last

molecule,bond,relaxed length (Å),length (Å),"force on H, away from its neighbour (eV/Å)",energy above the relaxed shape (eV)
CC[C@H]1CC[C@@H](CC#N)CC1,C2–H15,1.095,1.423,-4.262,0.953